Isomers of C12H22FN, computed (isolated molecules, 298.15 K, ±1 kJ/mol):

{"isomer": "CC[C@@H]1[C@H]2C[C@@H](F)CC[C@@H]2CN[C@@H]1C", "delta_h_relative_to_the_lowest_isomer_listed_kj_per_mol": 1}
{"isomer": "CC[C@@H]1[C@@H]2C[C@H](F)CC[C@H]2CN[C@@H]1C", "delta_h_relative_to_the_lowest_isomer_listed_kj_per_mol": 0}
{"isomer": "CC[C@@H]1[C@@H]2C[C@@H](F)CC[C@H]2CN[C@H]1C", "delta_h_relative_to_the_lowest_isomer_listed_kj_per_mol": 21}
{"isomer": "CC[C@@H]1[C@@H]2C[C@H](F)CC[C@@H]2CN[C@H]1C", "delta_h_relative_to_the_lowest_isomer_listed_kj_per_mol": 4}